Electron affinities of radicals, calculated (isolated molecules, 298.15 K, ±0.5 kcal/mol)

radical: anion | electron affinity (kcal/mol)
[S]CC=Cc1ccncc1: [S-]CC=Cc1ccncc1 | 57.2